Conformers (calculated, gas phase, atoms numbered as in the SMILES, hydrogens last, ±0.1 kcal/mol):

**CSC1CCC(=O)CC1**

conformer: shape, energy above the lowest (kcal/mol)
1: C1-S2-C3-C4 166°, 0.00
2: C1-S2-C3-C4 -170°, 0.10
3: C1-S2-C3-C4 -63°, 0.60
4: C1-S2-C3-C4 166°, 2.70
5: C1-S2-C3-C4 56°, 3.26

**N#C[C@H]1C[C@@H](C(F)(F)F)CCC1=O**

1: C4-C5-C6-F7 -59°, 0.00
2: C4-C5-C6-F7 -52°, 2.91
3: C4-C5-C6-F7 -54°, 2.92

**N#C[C@H]1C[C@@H](C2CC2)CCC1=O**

1: C4-C5-C6-C7 -83°, 0.00
2: C4-C5-C6-C7 78°, 1.73
3: C4-C5-C6-C7 46°, 1.80
4: C4-C5-C6-C7 -80°, 3.91

**N#C[C@H]1C[C@H](CN)CCC1=O**

1: C4-C5-C6-N7 61°; C5-C6-N7-H18 68°, 0.00
2: C4-C5-C6-N7 -60°; C5-C6-N7-H18 81°, 0.79
3: C4-C5-C6-N7 175°; C5-C6-N7-H18 -56°, 0.88
4: C4-C5-C6-N7 175°; C5-C6-N7-H18 174°, 2.42
5: C4-C5-C6-N7 60°; C5-C6-N7-H18 -76°, 3.24